## Calculated conformers (isolated molecules, atoms numbered as in the SMILES, hydrogens last, ±0.4 kJ/mol)

### CN(C)CN=C=O

conformer	shape	ΔE (kJ/mol)
1	C1-N2-C4-N5 63°; N2-C4-N5-C6 179°	0.00
2	C1-N2-C4-N5 69°; N2-C4-N5-C6 31°	6.64
3	C1-N2-C4-N5 173°; N2-C4-N5-C6 -174°	11.27

### CS(=O)(=O)CN=C=O

conformer	shape	ΔE (kJ/mol)
1	C1-S2-C5-N6 64°; S2-C5-N6-C7 57°	0.00
2	C1-S2-C5-N6 169°; S2-C5-N6-C7 -48°	10.80
3	C1-S2-C5-N6 180°; S2-C5-N6-C7 180°	22.61